Bond dissociation enthalpies, calculated (isolated molecules, 298.15 K, ±0.03 eV)

CS(=O)(=O)c1ccc2ccc(Br)nc2c1:

bond: radicals formed, bond dissociation enthalpy (eV)
- C-S: methyl radical ([CH3]) + O=[S](=O)c1ccc2ccc(Br)nc2c1, 3.123
- C-S: C[S](=O)=O + Brc1ccc2cc[c]cc2n1, 3.552
- C-Br: CS(=O)(=O)c1ccc2cc[c]nc2c1 + bromine atom ([Br]), 3.338
- C-H: [CH2]S(=O)(=O)c1ccc2ccc(Br)nc2c1 + hydrogen atom ([H]), 4.523
- C-H: CS(=O)(=O)c1[c]cc2ccc(Br)nc2c1 + hydrogen atom ([H]), 4.983
- C-H: CS(=O)(=O)c1c[c]c2ccc(Br)nc2c1 + hydrogen atom ([H]), 4.919
- C-H: CS(=O)(=O)c1ccc2[c]cc(Br)nc2c1 + hydrogen atom ([H]), 4.905
- C-H: CS(=O)(=O)c1ccc2c[c]c(Br)nc2c1 + hydrogen atom ([H]), 4.970
- C-H: CS(=O)(=O)c1[c]c2nc(Br)ccc2cc1 + hydrogen atom ([H]), 5.063

O=P(O)(O)Oc1cccc(B(O)O)c1:

- O-P: O=[P](O)Oc1cccc(B(O)O)c1 + hydroxyl radical ([OH]), 5.279
- O-P: O=[P](O)O + [O]c1cccc(B(O)O)c1, 3.889
- C-O: [O]P(=O)(O)O + OB(O)c1c[c]ccc1, 4.542
- C-B: O=P(O)(O)Oc1c[c]ccc1 + O[B]O, 5.028
- B-O: O=P(O)(O)Oc1cccc([B]O)c1 + hydroxyl radical ([OH]), 6.379
- O-H: [O]P(=O)(O)Oc1cccc(B(O)O)c1 + hydrogen atom ([H]), 4.938
- C-H: O=P(O)(O)Oc1[c]ccc(B(O)O)c1 + hydrogen atom ([H]), 4.972
- C-H: O=P(O)(O)Oc1c[c]cc(B(O)O)c1 + hydrogen atom ([H]), 4.886
- C-H: O=P(O)(O)Oc1cc[c]c(B(O)O)c1 + hydrogen atom ([H]), 4.933
- O-H: [O]B(O)c1cccc(OP(=O)(O)O)c1 + hydrogen atom ([H]), 4.944
- C-H: O=P(O)(O)Oc1[c]c(B(O)O)ccc1 + hydrogen atom ([H]), 4.872

CCc1c[nH]c2cc(NC(C)=O)ccc12:

- C-C: methyl radical ([CH3]) + [CH2]c1c[nH]c2cc(NC(C)=O)ccc12, 3.328
- C-C: ethyl radical ([CH2]C) + CC(=O)Nc1ccc2[c]c[nH]c2c1, 4.738
- C-N: CCc1c[nH]c2c[c]ccc12 + CC([NH])=O, 4.786
- C-N: CCc1c[nH]c2cc([NH])ccc12 + acetyl radical (C[C]=O), 3.509
- C-C: CCc1c[nH]c2cc(N[C]=O)ccc12 + methyl radical ([CH3]), 3.800
- C-H: [CH2]Cc1c[nH]c2cc(NC(C)=O)ccc12 + hydrogen atom ([H]), 4.414
- C-H: C[CH]c1c[nH]c2cc(NC(C)=O)ccc12 + hydrogen atom ([H]), 3.762
- C-H: CCc1[c][nH]c2cc(NC(C)=O)ccc12 + hydrogen atom ([H]), 5.162
- N-H: CCC1=C[N]c2cc(NC(C)=O)ccc21 + hydrogen atom ([H]), 3.867
- C-H: CCc1c[nH]c2[c]c(NC(C)=O)ccc12 + hydrogen atom ([H]), 4.947
- N-H: CCc1c[nH]c2cc([N]C(C)=O)ccc12 + hydrogen atom ([H]), 4.038
- C-H: [CH2]C(=O)Nc1ccc2c(CC)c[nH]c2c1 + hydrogen atom ([H]), 4.233
- C-H: CCc1c[nH]c2cc(NC(C)=O)[c]cc12 + hydrogen atom ([H]), 4.909
- C-H: CCc1c[nH]c2cc(NC(C)=O)c[c]c12 + hydrogen atom ([H]), 4.895